**Calculated proton affinities of CSC=CN=[N+]=[N-] (gas phase, 298.15 K, ±0.4 kcal/mol)**

| ion formed | atom | proton affinity (kcal/mol) |
| --- | --- | --- |
| C[SH+]C=CN=[N+]=[N-] | S | 200.6 |